Computed positions (Å), relaxed molecules. Atoms in the order of the SMILES, hydrogens last

{"atoms": ["C", "C", "C", "C", "C", "N", "C", "C", "C", "C", "C", "O", "N", "H", "H", "H", "H", "H", "H", "H", "H", "H", "H", "H", "H", "H", "H", "H", "H"],
 "positions": [[-2.743, 1.074, 0.3], [-1.282, 1.297, -0.102], [-1.139, 1.153, -1.612], [-0.847, 2.703, 0.323], [-0.423, 0.289, 0.64], [-0.478, 0.334, 1.977], [0.285, -0.537, 2.631], [1.101, -1.454, 1.985], [1.088, -1.44, 0.597], [1.913, -2.39, -0.223], [2.501, -1.744, -1.475], [1.519, -1.454, -2.443], [0.322, -0.562, -0.067], [-3.376, 1.81, -0.196], [-3.08, 0.08, 0.003], [-2.863, 1.174, 1.377], [-0.112, 1.318, -1.935], [-1.446, 0.163, -1.95], [-1.773, 1.892, -2.102], [-0.96, 2.832, 1.397], [-1.464, 3.445, -0.186], [0.194, 2.886, 0.056], [0.243, -0.497, 3.712], [1.717, -2.147, 2.537], [1.282, -3.225, -0.536], [2.713, -2.797, 0.398], [3.205, -2.432, -1.938], [3.053, -0.84, -1.192], [0.849, -0.933, -1.979]]}

Bonds of each atom but hydrogen, with their lengths:
C1: C2 1.532, H14 1.090, H15 1.091, H16 1.088
C2: C1 1.532, C3 1.524, C4 1.532, C5 1.518
C3: C2 1.524, H17 1.089, H18 1.090, H19 1.090
C4: C2 1.532, H20 1.088, H21 1.091, H22 1.090
C5: C2 1.518, N6 1.339, N13 1.334
N6: C5 1.339, C7 1.330
C7: N6 1.330, C8 1.387, H23 1.083
C8: C7 1.387, C9 1.388, H24 1.079
C9: C8 1.388, C10 1.502, N13 1.341
C10: C9 1.502, C11 1.527, H25 1.092, H26 1.091
C11: C10 1.527, O12 1.409, H27 1.088, H28 1.096
O12: C11 1.409, H29 0.967
N13: C5 1.334, C9 1.341

Aromatic bonds: C5:N6, C5:N13, N6:C7, C7:C8, C8:C9, C9:N13

SMILES: CC(C)(C)c1nccc(CCO)n1


{"atoms": ["O", "C", "O", "C", "C", "C", "C", "Cl", "H", "H", "H", "H", "H", "H", "H"],
 "positions": [[-1.806, -0.647, 1.39], [-1.333, -1.195, 0.431], [-1.971, -2.177, -0.238], [0.022, -0.917, -0.162], [0.656, 0.299, 0.445], [1.691, 1.073, -0.332], [0.341, 1.664, -0.079], [-0.771, 1.85, -1.422], [-2.816, -2.306, 0.21], [0.641, -1.801, 0.002], [-0.092, -0.813, -1.24], [0.779, 0.254, 1.518], [2.536, 1.494, 0.192], [1.887, 0.745, -1.342], [0.24, 2.474, 0.625]]}

Bonds of each atom but hydrogen, with their lengths:
O1: C2 1.202
C2: O1 1.202, O3 1.349, C4 1.505
O3: C2 1.349, H9 0.965
C4: C2 1.505, C5 1.500, H10 1.092, H11 1.089
C5: C4 1.500, C6 1.508, C7 1.496, H12 1.081
C6: C5 1.508, C7 1.495, H13 1.080, H14 1.080
C7: C5 1.496, C6 1.495, Cl8 1.754, H15 1.078
Cl8: C7 1.754

Double bond: O1=C2

SMILES: O=C(O)C[C@H]1C[C@H]1Cl


{"atoms": ["C", "C", "C", "C", "C", "C", "C", "C", "C", "C", "N", "C", "C", "H", "H", "H", "H", "H", "H", "H", "H", "H"],
 "positions": [[-2.407, 4.009, -0.946], [-1.815, 2.956, -0.917], [-1.113, 1.718, -0.844], [-0.878, 0.952, -1.917], [-0.145, -0.36, -1.899], [0.337, -0.78, -0.54], [1.591, -0.382, -0.078], [2.029, -0.738, 1.189], [1.205, -1.504, 2.014], [1.652, -1.879, 3.324], [2.015, -2.18, 4.382], [-0.054, -1.906, 1.566], [-0.479, -1.542, 0.297], [-2.928, 4.933, -0.979], [-0.765, 1.411, 0.135], [-1.237, 1.284, -2.883], [0.703, -0.292, -2.584], [-0.802, -1.131, -2.31], [2.229, 0.214, -0.716], [3.003, -0.431, 1.543], [-0.686, -2.5, 2.21], [-1.455, -1.853, -0.05]]}

Bonds of each atom but hydrogen, with their lengths:
C1: C2 1.208, H14 1.061
C2: C1 1.208, C3 1.425
C3: C2 1.425, C4 1.339, H15 1.083
C4: C3 1.339, C5 1.503, H16 1.083
C5: C4 1.503, C6 1.502, H17 1.092, H18 1.093
C6: C5 1.502, C7 1.394, C13 1.395
C7: C6 1.394, C8 1.387, H19 1.081
C8: C7 1.387, C9 1.395, H20 1.081
C9: C8 1.395, C10 1.434, C12 1.395
C10: C9 1.434, N11 1.158
N11: C10 1.158
C12: C9 1.395, C13 1.387, H21 1.080
C13: C6 1.395, C12 1.387, H22 1.082

Double bond: C3=C4
Triple bonds: C1#C2, C10#N11
Aromatic bonds: C6:C7, C6:C13, C7:C8, C8:C9, C9:C12, C12:C13

SMILES: C#C/C=C/Cc1ccc(C#N)cc1


{"atoms": ["C", "O", "P", "O", "C", "O", "C", "C", "C", "C", "C", "C", "N", "C", "C", "H", "H", "H", "H", "H", "H", "H", "H", "H", "H", "H", "H"],
 "positions": [[2.577, -0.32, 3.469], [1.284, 0.103, 3.042], [0.366, -1.007, 2.302], [1.215, -1.028, 0.907], [0.863, -2.024, -0.054], [-0.895, -0.066, 1.957], [-0.736, 1.171, 1.245], [-0.944, 0.964, -0.229], [0.022, 1.369, -1.145], [-0.161, 1.16, -2.506], [-1.322, 0.529, -2.955], [-1.511, 0.293, -4.357], [-1.66, 0.099, -5.488], [-2.298, 0.119, -2.041], [-2.105, 0.341, -0.688], [3.254, -0.388, 2.618], [2.527, -1.291, 3.968], [2.94, 0.424, 4.171], [0.074, -1.653, -0.708], [1.75, -2.236, -0.643], [0.526, -2.939, 0.434], [0.247, 1.597, 1.44], [-1.493, 1.843, 1.648], [0.933, 1.833, -0.792], [0.59, 1.467, -3.218], [-3.193, -0.368, -2.4], [-2.849, 0.012, 0.025]]}

Bonds of each atom but hydrogen, with their lengths:
C1: O2 1.426, H16 1.090, H17 1.093, H18 1.085
O2: C1 1.426, P3 1.619
P3: O2 1.619, O4 1.633, O6 1.611
O4: P3 1.633, C5 1.428
C5: O4 1.428, H19 1.090, H20 1.086, H21 1.090
O6: P3 1.611, C7 1.436
C7: O6 1.436, C8 1.503, H22 1.089, H23 1.090
C8: C7 1.503, C9 1.391, C15 1.395
C9: C8 1.391, C10 1.389, H24 1.082
C10: C9 1.389, C11 1.396, H25 1.079
C11: C10 1.396, C12 1.434, C14 1.399
C12: C11 1.434, N13 1.157
N13: C12 1.157
C14: C11 1.399, C15 1.385, H26 1.080
C15: C8 1.395, C14 1.385, H27 1.082

Triple bond: C12#N13
Aromatic bonds: C8:C9, C8:C15, C9:C10, C10:C11, C11:C14, C14:C15

SMILES: COP(OC)OCc1ccc(C#N)cc1


{"atoms": ["C", "S", "C", "C", "C", "N", "C", "C", "N", "H", "H", "H", "H", "H", "H", "H", "H"],
 "positions": [[-1.949, -1.637, 2.807], [-0.399, -0.837, 2.355], [-0.761, -0.361, 0.731], [0.118, 0.239, -0.093], [-0.299, 0.613, -1.433], [0.37, 1.21, -2.348], [1.743, 1.599, -2.029], [2.639, 0.441, -1.924], [3.327, -0.484, -1.831], [-1.841, -1.951, 3.841], [-2.128, -2.509, 2.186], [-2.777, -0.937, 2.733], [-1.769, -0.567, 0.388], [1.13, 0.428, 0.238], [-1.321, 0.35, -1.696], [1.805, 2.165, -1.097], [2.111, 2.237, -2.828]]}

Bonds of each atom but hydrogen, with their lengths:
C1: S2 1.802, H10 1.086, H11 1.085, H12 1.087
S2: C1 1.802, C3 1.731
C3: S2 1.731, C4 1.346, H13 1.085
C4: C3 1.346, C5 1.452, H14 1.081
C5: C4 1.452, N6 1.281, H15 1.088
N6: C5 1.281, C7 1.462
C7: N6 1.462, C8 1.468, H16 1.092, H17 1.087
C8: C7 1.468, N9 1.157
N9: C8 1.157

Double bonds: C3=C4, C5=N6
Triple bond: C8#N9

SMILES: CS/C=C/C=N\CC#N


{"atoms": ["N", "C", "N", "C", "C", "C", "C", "C", "C", "H", "H", "H", "H", "H", "H", "H", "H", "H", "H", "H", "H"],
 "positions": [[-4.216, 0.154, -1.884], [-3.298, -0.811, -1.323], [-1.899, -0.453, -1.524], [-1.173, -0.38, -0.478], [0.234, -0.027, -0.541], [1.0, 0.027, 0.558], [2.427, 0.361, 0.569], [2.988, 1.14, 1.737], [3.322, -0.309, 1.588], [-4.019, 0.271, -2.87], [-4.063, 1.057, -1.454], [-3.466, -1.767, -1.819], [-3.53, -0.933, -0.26], [-1.584, -0.586, 0.519], [0.642, 0.183, -1.522], [0.548, -0.195, 1.521], [2.866, 0.563, -0.397], [3.755, 1.868, 1.523], [2.294, 1.423, 2.516], [2.853, -1.006, 2.265], [4.317, -0.577, 1.273]]}

Bonds of each atom but hydrogen, with their lengths:
N1: C2 1.445, H10 1.012, H11 1.012
C2: N1 1.445, N3 1.458, H12 1.090, H13 1.095
N3: C2 1.458, C4 1.275
C4: N3 1.275, C5 1.452, H14 1.098
C5: C4 1.452, C6 1.341, H15 1.083
C6: C5 1.341, C7 1.466, H16 1.087
C7: C6 1.466, C8 1.512, C9 1.513, H17 1.080
C8: C7 1.512, C9 1.494, H18 1.079, H19 1.081
C9: C7 1.513, C8 1.494, H20 1.079, H21 1.078

Double bonds: N3=C4, C5=C6

SMILES: NC/N=C/C=C/C1CC1